Computed conformers (gas phase, atoms numbered as in the SMILES, hydrogens last, ±0.4 kJ/mol)

C[S@](=O)CC(=O)/C=C(/O)S:

conformer: shape | energy above the lowest (kJ/mol)
1: C1-S2-C4-C5 47°; S2-C4-C5-O6 -106°; C4-C5-C7-C8 -178°; C7-C8-O9-H17 -179°; C7-C8-S10-H18 1° | 0.00
2: C1-S2-C4-C5 -173°; S2-C4-C5-O6 119°; C4-C5-C7-C8 179°; C7-C8-O9-H17 2°; C7-C8-S10-H18 -1° | 2.20
3: C1-S2-C4-C5 -76°; S2-C4-C5-O6 87°; C4-C5-C7-C8 178°; C7-C8-O9-H17 180°; C7-C8-S10-H18 0° | 3.02

C[S@](=O)CC(=O)/C=C(\O)S:

1: C1-S2-C4-C5 47°; S2-C4-C5-O6 -108°; C4-C5-C7-C8 -178°; C7-C8-O9-H17 1°; C7-C8-S10-H18 -180°; hydrogen bond O9-H···O6 1.58 Å | 0.00
2: C1-S2-C4-C5 47°; S2-C4-C5-O6 -110°; C4-C5-C7-C8 -178°; C7-C8-O9-H17 1°; C7-C8-S10-H18 -2°; hydrogen bond O9-H···O6 1.59 Å | 0.93
3: C1-S2-C4-C5 -71°; S2-C4-C5-O6 94°; C4-C5-C7-C8 178°; C7-C8-O9-H17 0°; C7-C8-S10-H18 -180°; hydrogen bond O9-H···O6 1.57 Å | 4.03
4: C1-S2-C4-C5 -77°; S2-C4-C5-O6 81°; C4-C5-C7-C8 179°; C7-C8-O9-H17 0°; C7-C8-S10-H18 -179°; hydrogen bond O9-H···O6 1.57 Å | 4.21
5: C1-S2-C4-C5 -173°; S2-C4-C5-O6 116°; C4-C5-C7-C8 179°; C7-C8-O9-H17 -1°; C7-C8-S10-H18 180°; hydrogen bond O9-H···O6 1.59 Å | 5.00

C[S@](=O)CC(=O)/C=C(/O)[S@](C)=O:

1: C1-S2-C4-C5 48°; S2-C4-C5-O6 -108°; C4-C5-C7-C8 -171°; C7-C8-O9-H19 -175°; C7-C8-S10-C11 -81°; hydrogen bond O9-H···O12 1.69 Å | 0.00
2: C1-S2-C4-C5 -178°; S2-C4-C5-O6 104°; C4-C5-C7-C8 -173°; C7-C8-O9-H19 -175°; C7-C8-S10-C11 -81°; hydrogen bond O9-H···O12 1.69 Å | 3.79
3: C1-S2-C4-C5 -78°; S2-C4-C5-O6 86°; C4-C5-C7-C8 -173°; C7-C8-O9-H19 -175°; C7-C8-S10-C11 -82°; hydrogen bond O9-H···O12 1.68 Å | 4.97
4: C1-S2-C4-C5 -79°; S2-C4-C5-O6 30°; C4-C5-C7-C8 -172°; C7-C8-O9-H19 -176°; C7-C8-S10-C11 -80°; hydrogen bond O9-H···O12 1.68 Å | 5.92

C[S@](=O)CC(=O)/C=C(\O)[S@](C)=O:

1: C1-S2-C4-C5 60°; S2-C4-C5-O6 -95°; C4-C5-C7-C8 -180°; C7-C8-O9-H19 1°; C7-C8-S10-C11 121°; hydrogen bond O9-H···O6 1.66 Å | 0.00
2: C1-S2-C4-C5 47°; S2-C4-C5-O6 -89°; C4-C5-C7-C8 -16°; C7-C8-O9-H19 -33°; C7-C8-S10-C11 111°; hydrogen bond O9-H···O3 1.58 Å | 0.84
3: C1-S2-C4-C5 178°; S2-C4-C5-O6 87°; C4-C5-C7-C8 176°; C7-C8-O9-H19 0°; C7-C8-S10-C11 112°; hydrogen bond O9-H···O6 1.66 Å | 3.05
4: C1-S2-C4-C5 -76°; S2-C4-C5-O6 16°; C4-C5-C7-C8 -180°; C7-C8-O9-H19 0°; C7-C8-S10-C11 117°; hydrogen bond O9-H···O6 1.68 Å | 4.16

C[S@@](=O)/C(O)=C/C(=O)C[S@](C)=O:

1: C1-S2-C4-O5 70°; S2-C4-O5-H16 179°; C4-C6-C7-O8 2°; C6-C7-C9-S10 87°; C7-C9-S10-C11 65°; hydrogen bond O5-H···O8 1.67 Å | 0.00
2: C1-S2-C4-O5 65°; S2-C4-O5-H16 177°; C4-C6-C7-O8 1°; C6-C7-C9-S10 -86°; C7-C9-S10-C11 -74°; hydrogen bond O5-H···O8 1.66 Å | 2.86
3: C1-S2-C4-O5 62°; S2-C4-O5-H16 176°; C4-C6-C7-O8 1°; C6-C7-C9-S10 -89°; C7-C9-S10-C11 180°; hydrogen bond O5-H···O8 1.66 Å | 6.49

C[S@@](=O)/C(O)=C\C(=O)C[S@](C)=O:

1: C1-S2-C4-O5 -100°; S2-C4-O5-H16 -3°; C4-C6-C7-O8 -10°; C6-C7-C9-S10 82°; C7-C9-S10-C11 60°; hydrogen bond O5-H···O3 1.69 Å | 0.00
2: C1-S2-C4-O5 -104°; S2-C4-O5-H16 -1°; C4-C6-C7-O8 4°; C6-C7-C9-S10 101°; C7-C9-S10-C11 79°; hydrogen bond O5-H···O3 1.67 Å | 0.46
3: C1-S2-C4-O5 -102°; S2-C4-O5-H16 -2°; C4-C6-C7-O8 -6°; C6-C7-C9-S10 -76°; C7-C9-S10-C11 -69°; hydrogen bond O5-H···O3 1.68 Å | 2.59
4: C1-S2-C4-O5 -101°; S2-C4-O5-H16 -2°; C4-C6-C7-O8 -8°; C6-C7-C9-S10 -63°; C7-C9-S10-C11 -173°; hydrogen bond O5-H···O3 1.69 Å | 4.27
5: C1-S2-C4-O5 -105°; S2-C4-O5-H16 0°; C4-C6-C7-O8 5°; C6-C7-C9-S10 67°; C7-C9-S10-C11 164°; hydrogen bond O5-H···O3 1.67 Å | 5.59